Tautomeric equilibria (computed, gas phase, 298.15 K, machine-learned potential, ±2 kJ/mol):

| tautomer A | tautomer B | ΔH (A to B) (kJ/mol) | ΔG (A to B) (kJ/mol) |
| --- | --- | --- | --- |
| CC(F)CCC(=O)O | CC(F)CC=C(O)O | 99.4 | 101.8 |
| C=C(C)CC(=O)OO | C=C(C)C=C(O)OO | 97.4 | 95.8 |
| O=C(O)C1CCN(Cl)CC1 | OC(O)=C1CCN(Cl)CC1 | 106.6 | 104.0 |
| CCC(N)C(=O)OCOC(C)=O | CCC(=N)C(O)OCOC(C)=O | 69.1 | 69.4 |
| CCC(N)C(=O)OCOC(C)=O | CC=C(N)C(O)OCOC(C)=O | 77.0 | 75.5 |
| CCC(N)C(=O)OCOC(C)=O | C=C(O)OCOC(=O)C(N)CC | 107.8 | 113.2 |
| CCC(N)C(=O)OCOC(C)=O | C=C(O)OCOC(O)C(N)=CC | 191.2 | 195.1 |
| CC(=O)NC1CCC(C2CC2)C1 | C=C(O)NC1CCC(C2CC2)C1 | 100.6 | 106.9 |
| CC(=O)NC1CCC(C2CC2)C1 | CC(O)=NC1CCC(C2CC2)C1 | 53.1 | 55.8 |
| COC(=O)CC(C)(C)F | COC(O)=CC(C)(C)F | 106.7 | 106.4 |
| CC(=O)NC1CCC(=O)C(C(F)(F)F)C1 | C=C(O)NC1CCC(O)=C(C(F)(F)F)C1 | 129.5 | 134.0 |
| CC(=O)NC1CCC(=O)C(C(F)(F)F)C1 | CC(O)=NC1CCC(=O)C(C(F)(F)F)C1 | 51.4 | 53.3 |
| CC(=O)NC1CCC(=O)C(C(F)(F)F)C1 | C=C(O)NC1CC=C(O)C(C(F)(F)F)C1 | 140.6 | 144.6 |
| CC(=O)NC1CCC(=O)C(C(F)(F)F)C1 | CC(=O)NC1CC=C(O)C(C(F)(F)F)C1 | 35.2 | 35.0 |
| COC1NC(=O)C1CC(C)=O | COC1N=C(O)C1C=C(C)O | 110.5 | 115.8 |
| COC1NC(=O)C1CC(C)=O | COC1NC(=O)C1C=C(C)O | 31.2 | 36.3 |
| COC1NC(=O)C1CC(C)=O | COC1NC(O)=C1CC(C)=O | 108.8 | 111.1 |
| COC1NC(=O)C1CC(C)=O | C=C(O)CC1C(O)=NC1OC | 116.8 | 121.1 |